## Bond dissociation enthalpy by substituent (calculated, isolated molecules, 298.15 K, ±2 kJ/mol)

substituent	molecule	product	bond dissociation enthalpy (kJ/mol)
mercapto	Sc1cc(Br)[nH]n1	Sc1[c]c(Br)[nH]n1 + [H]	511.5
aminomethyl	NCc1cc(Br)[nH]n1	NCc1[c]c(Br)[nH]n1 + [H]	508.3
ethynyl	C#Cc1cc(Br)[nH]n1	C#Cc1[c]c(Br)[nH]n1 + [H]	512.1
trifluoromethyl	FC(F)(F)c1cc(Br)[nH]n1	FC(F)(F)c1[c]c(Br)[nH]n1 + [H]	514.5
propargyl	C#CCc1cc(Br)[nH]n1	C#CCc1[c]c(Br)[nH]n1 + [H]	510.9

substituent	molecule	product	bond dissociation enthalpy (kJ/mol)
dimethylamino	COP(=O)(OC)OC(C)CN(C)C	COP(=O)(OC)O[CH]CN(C)C + [CH3]	381.9
nitro	COP(=O)(OC)OC(C)C[N+](=O)[O-]	COP(=O)(OC)O[CH]C[N+](=O)[O-] + [CH3]	380.5
methyl	CCC(C)OP(=O)(OC)OC	CC[CH]OP(=O)(OC)OC + [CH3]	381.4
phenyl	COP(=O)(OC)OC(C)Cc1ccccc1	COP(=O)(OC)O[CH]Cc1ccccc1 + [CH3]	382.0
cyano	COP(=O)(OC)OC(C)CC#N	COP(=O)(OC)O[CH]CC#N + [CH3]	387.7

substituent	molecule	product	bond dissociation enthalpy (kJ/mol)
H	CC(C#N)c1ccc(F)cc1	[CH3] + N#C[CH]c1ccc(F)cc1	299.5
dimethylamino	CN(C)CC(C#N)c1ccc(F)cc1	[CH2]N(C)C + N#C[CH]c1ccc(F)cc1	262.2
4-aminophenyl	N#CC(Cc1ccc(N)cc1)c1ccc(F)cc1	N#C[CH]c1ccc(F)cc1 + [CH2]c1ccc(N)cc1	251.0
4-methylphenyl	Cc1ccc(CC(C#N)c2ccc(F)cc2)cc1	[CH2]c1ccc(C)cc1 + N#C[CH]c1ccc(F)cc1	252.8
ethyl	CCCC(C#N)c1ccc(F)cc1	[CH2]CC + N#C[CH]c1ccc(F)cc1	300.4